Isomers (computed, gas phase, 298.15 K):

C16H27NO3S (±1.3 kJ/mol)

isomer	ΔH relative to the lowest isomer listed (kJ/mol)
C=C[C@]12CC[C@H](NS(=O)(=O)C3CCCCC3)CO[C@H]1CC2	0
C=C[C@]12CC[C@@H](NS(=O)(=O)C3CCCCC3)CO[C@H]1CC2	9
C=C[C@]12CC[C@H](NS(=O)(=O)C3CCCCC3)CO[C@@H]1CC2	24
C=C[C@]12CC[C@@H](NS(=O)(=O)C3CCCCC3)CO[C@@H]1CC2	26

C13H22O (±3 kJ/mol)

isomer	ΔH relative to the lowest isomer listed (kJ/mol)
C1CCC23CCCC[C@H]2COC[C@@H]3C1	0
C=C[C@H]1CCCC[C@@H]2CCC[C@]21OC	117
C1CC[C@H]2CCOC[C@@H]3CC[C@]23CC1	126

C9H8F2S (±0.9 kJ/mol)

isomer	ΔH relative to the lowest isomer listed (kJ/mol)
C=C(/C=C/C(F)F)c1cccs1	0
C=C(/C=C\C(F)F)c1cccs1	4